Effects of one substituent (computed, gas phase, 298.15 K, machine-learned potential, ±0.02 eV):

Bond dissociation enthalpy

substituent	molecule	product	bond dissociation enthalpy (eV)
tert-butyl	CC(C)(C)c1cnc(C(C)(C)C)cn1	CC(C)(C)c1[c]nc(C(C)(C)C)cn1 + [H]	4.565
vinyl	C=Cc1cnc(C(C)(C)C)cn1	C=Cc1cnc(C(C)(C)C)[c]n1 + [H]	4.578
isopropyl	CC(C)c1cnc(C(C)(C)C)cn1	CC(C)c1cnc(C(C)(C)C)[c]n1 + [H]	4.579
ethyl	CCc1cnc(C(C)(C)C)cn1	CCc1cnc(C(C)(C)C)[c]n1 + [H]	4.581
H	CC(C)(C)c1cnccn1	CC(C)(C)c1[c]nccn1 + [H]	4.599
methoxycarbonyl	COC(=O)c1cnc(C(C)(C)C)cn1	COC(=O)c1cnc(C(C)(C)C)[c]n1 + [H]	4.605
amino	CC(C)(C)c1cnc(N)cn1	CC(C)(C)c1[c]nc(N)cn1 + [H]	4.617
acetamido	CC(=O)Nc1cnc(C(C)(C)C)cn1	CC(=O)Nc1cnc(C(C)(C)C)[c]n1 + [H]	4.629
methoxy	COc1cnc(C(C)(C)C)cn1	COc1cnc(C(C)(C)C)[c]n1 + [H]	4.639
hydroxy	CC(C)(C)c1cnc(O)cn1	CC(C)(C)c1[c]nc(O)cn1 + [H]	4.659
fluoro	CC(C)(C)c1cnc(F)cn1	CC(C)(C)c1[c]nc(F)cn1 + [H]	4.666
carboxy	CC(C)(C)c1cnc(C(=O)O)cn1	CC(C)(C)c1[c]nc(C(=O)O)cn1 + [H]	4.674

substituent	molecule	product	bond dissociation enthalpy (eV)
acetyl	CC(=O)c1ccc2cc(N)oc2c1	CC(=O)c1[c]cc2cc(N)oc2c1 + [H]	4.863
isopropyl	CC(C)c1ccc2cc(N)oc2c1	CC(C)c1[c]cc2cc(N)oc2c1 + [H]	4.873
methylthio	CSc1ccc2cc(N)oc2c1	CSc1[c]cc2cc(N)oc2c1 + [H]	4.881
vinyl	C=Cc1ccc2cc(N)oc2c1	C=Cc1[c]cc2cc(N)oc2c1 + [H]	4.882
phenyl	Nc1cc2ccc(-c3ccccc3)cc2o1	Nc1cc2c[c]c(-c3ccccc3)cc2o1 + [H]	4.891
methoxy	COc1ccc2cc(N)oc2c1	COc1[c]cc2cc(N)oc2c1 + [H]	4.903
hydroxymethyl	Nc1cc2ccc(CO)cc2o1	Nc1cc2c[c]c(CO)cc2o1 + [H]	4.926
carboxy	Nc1cc2ccc(C(=O)O)cc2o1	Nc1cc2c[c]c(C(=O)O)cc2o1 + [H]	4.947
bromo	Nc1cc2ccc(Br)cc2o1	Nc1cc2c[c]c(Br)cc2o1 + [H]	4.953
cyano	N#Cc1ccc2cc(N)oc2c1	N#Cc1[c]cc2cc(N)oc2c1 + [H]	4.974
methylsulfonyl	CS(=O)(=O)c1ccc2cc(N)oc2c1	CS(=O)(=O)c1[c]cc2cc(N)oc2c1 + [H]	4.974
fluoro	Nc1cc2ccc(F)cc2o1	Nc1cc2c[c]c(F)cc2o1 + [H]	5.004

Deprotonation enthalpy

substituent	molecule	product	deprotonation enthalpy (eV)
formyl	Cc1cccc(C(=O)CC=O)c1	Cc1cccc(C(=O)[CH-]C=O)c1	14.518
carbamoyl	Cc1cccc(C(=O)CC(N)=O)c1	Cc1cccc(C(=O)[CH-]C(N)=O)c1	14.623
acetyl	CC(=O)CC(=O)c1cccc(C)c1	CC(=O)[CH-]C(=O)c1cccc(C)c1	14.667
phenyl	Cc1cccc(C(=O)Cc2ccccc2)c1	Cc1cccc(C(=O)[CH-]c2ccccc2)c1	14.990
acetamido	CC(=O)NCC(=O)c1cccc(C)c1	CC(=O)N[CH-]C(=O)c1cccc(C)c1	15.091
bromo	Cc1cccc(C(=O)CBr)c1	Cc1cccc(C(=O)[CH-]Br)c1	15.248
chloro	Cc1cccc(C(=O)CCl)c1	Cc1cccc(C(=O)[CH-]Cl)c1	15.259
methylthio	CSCC(=O)c1cccc(C)c1	CS[CH-]C(=O)c1cccc(C)c1	15.266
hydroxy	Cc1cccc(C(=O)CO)c1	Cc1cccc(C(=O)[CH-]O)c1	15.383
benzyl	Cc1cccc(C(=O)CCc2ccccc2)c1	Cc1cccc(C(=O)[CH-]Cc2ccccc2)c1	15.425
methoxy	COCC(=O)c1cccc(C)c1	CO[CH-]C(=O)c1cccc(C)c1	15.551
aminomethyl	Cc1cccc(C(=O)CCN)c1	Cc1cccc(C(=O)[CH-]CN)c1	15.582